Computed positions (Å), a relaxed molecule. Atoms in the order of the SMILES, hydrogens last

# C#C[C@H]1CC[C@H](C2CC2)C1=O

23
C#C[C@H]1CC[C@H](C2CC2)C1=O
C -3.834 -1.845 -0.777
C -2.864 -1.443 -0.187
C -1.675 -0.970 0.501
C -0.498 -1.951 0.561
C 0.710 -1.041 0.796
C 0.459 0.155 -0.123
C 1.181 1.422 0.225
C 1.461 2.435 -0.841
C 2.588 1.625 -0.263
C -1.062 0.300 -0.124
O -1.684 1.249 -0.519
H -4.695 -2.188 -1.293
H -1.944 -0.677 1.522
H -0.406 -2.460 -0.399
H -0.629 -2.707 1.332
H 1.659 -1.532 0.595
H 0.725 -0.702 1.836
H 0.720 -0.132 -1.150
H 0.953 1.813 1.210
H 1.398 3.479 -0.575
H 1.130 2.203 -1.841
H 3.289 2.119 0.392
H 3.015 0.846 -0.879